## Calculated bond dissociation enthalpies of CCCC#CF (gas phase, 298.15 K, from a machine-learned potential, ±0.4 kcal/mol)

{"bond": "C-C", "radicals_formed": "ethyl radical, [CH2]C + [CH2]C#CF", "bond_dissociation_enthalpy_kcal_per_mol": 79.3}
{"bond": "C-H", "radicals_formed": "CC[CH]C#CF + hydrogen atom, [H]", "bond_dissociation_enthalpy_kcal_per_mol": 90.2}
{"bond": "C-C", "radicals_formed": "methyl radical, [CH3] + [CH2]CC#CF", "bond_dissociation_enthalpy_kcal_per_mol": 90.6}
{"bond": "C-H", "radicals_formed": "C[CH]CC#CF + hydrogen atom, [H]", "bond_dissociation_enthalpy_kcal_per_mol": 99.6}
{"bond": "C-H", "radicals_formed": "[CH2]CCC#CF + hydrogen atom, [H]", "bond_dissociation_enthalpy_kcal_per_mol": 101.6}
{"bond": "C-C", "radicals_formed": "[CH2]CC + [C]#CF", "bond_dissociation_enthalpy_kcal_per_mol": 123.9}
{"bond": "C-F", "radicals_formed": "[C]#CCCC + fluorine atom, [F]", "bond_dissociation_enthalpy_kcal_per_mol": 128.4}